Calculated electron affinities of radicals (gas phase, 298.15 K, from a machine-learned potential, ±2 kJ/mol)

radical	anion	electron affinity (kJ/mol)
CC(C)c1cncc([S])c1	CC(C)c1cncc([S-])c1	249.4